Bond dissociation enthalpies, calculated (gas phase, 298.15 K, some bonds left out, machine-learned potential, ±2 kJ/mol):

**COc1cccc(OCS(C)(=O)=O)c1**

bond  radicals formed                                    bond dissociation enthalpy (kJ/mol)
C-O   COc1cccc([O])c1 + [CH2]S(C)(=O)=O                  272
C-O   methyl radical, [CH3] + CS(=O)(=O)COc1cccc([O])c1  277
C-S   [CH2]Oc1cccc(OC)c1 + C[S](=O)=O                    278
C-S   COc1cccc(OC[S](=O)=O)c1 + methyl radical, [CH3]    299
C-H   COc1cccc(O[CH]S(C)(=O)=O)c1 + hydrogen atom, [H]   405
C-H   [CH2]Oc1cccc(OCS(C)(=O)=O)c1 + hydrogen atom, [H]  410
C-O   COc1c[c]ccc1 + CS(=O)(=O)C[O]                      429
C-O   methoxy radical, C[O] + CS(=O)(=O)COc1c[c]ccc1     430
C-H   [CH2]S(=O)(=O)COc1cccc(OC)c1 + hydrogen atom, [H]  439
C-H   COc1c[c]cc(OCS(C)(=O)=O)c1 + hydrogen atom, [H]    472
C-H   COc1[c]c(OCS(C)(=O)=O)ccc1 + hydrogen atom, [H]    473
C-H   COc1[c]ccc(OCS(C)(=O)=O)c1 + hydrogen atom, [H]    478
C-H   COc1cc[c]c(OCS(C)(=O)=O)c1 + hydrogen atom, [H]    482

**c1ccc(CCCc2cccc3c2NCC3)nc1**

bond  radicals formed                                      bond dissociation enthalpy (kJ/mol)
C-C   [CH2]Cc1ccccn1 + [CH2]c1cccc2c1NCC2                  339
C-C   [CH2]c1ccccn1 + [CH2]Cc1cccc2c1NCC2                  344
C-H   [CH]1CNc2c1cccc2CCCc1ccccn1 + hydrogen atom, [H]     352
N-H   c1ccc(CCCc2cccc3c2[N]CC3)nc1 + hydrogen atom, [H]    359
C-H   [CH](CCc1cccc2c1NCC2)c1ccccn1 + hydrogen atom, [H]   368
C-H   [CH](CCc1ccccn1)c1cccc2c1NCC2 + hydrogen atom, [H]   374
C-H   [CH]1Cc2cccc(CCCc3ccccn3)c2N1 + hydrogen atom, [H]   374
C-H   [CH](Cc1ccccn1)Cc1cccc2c1NCC2 + hydrogen atom, [H]   413
C-C   [c]1ccccn1 + [CH2]CCc1cccc2c1NCC2                    431
C-H   [c]1cccc(CCCc2cccc3c2NCC3)n1 + hydrogen atom, [H]    451
C-C   [CH2]CCc1ccccn1 + [c]1cccc2c1NCC2                    452
C-H   [c]1ccnc(CCCc2cccc3c2NCC3)c1 + hydrogen atom, [H]    468
C-H   [c]1ccc2c(c1CCCc1ccccn1)NCC2 + hydrogen atom, [H]    468
C-H   [c]1ccc(CCCc2ccccn2)c2c1CCN2 + hydrogen atom, [H]    470
C-H   [c]1cccnc1CCCc1cccc2c1NCC2 + hydrogen atom, [H]      473
C-H   [c]1cc(CCCc2ccccn2)c2c(c1)CCN2 + hydrogen atom, [H]  473
C-H   [c]1ccc(CCCc2cccc3c2NCC3)nc1 + hydrogen atom, [H]    476

**O=P(O)(O)Oc1ccc(Cl)cc1**

bond  radicals formed                                 bond dissociation enthalpy (kJ/mol)
O-P   O=[P](O)O + [O]c1ccc(Cl)cc1                     378
C-Cl  O=P(O)(O)Oc1cc[c]cc1 + chlorine atom, [Cl]      406
C-O   [O]P(=O)(O)O + Clc1cc[c]cc1                     446
C-H   O=P(O)(O)Oc1c[c]c(Cl)cc1 + hydrogen atom, [H]   480
C-H   O=P(O)(O)Oc1[c]cc(Cl)cc1 + hydrogen atom, [H]   483
O-H   [O]P(=O)(O)Oc1ccc(Cl)cc1 + hydrogen atom, [H]   484
O-P   O=[P](O)Oc1ccc(Cl)cc1 + hydroxyl radical, [OH]  516

**C=CC1CN1**

bond  radicals formed                   bond dissociation enthalpy (kJ/mol)
C-H   C=C[C]1CN1 + hydrogen atom, [H]   392
N-H   C=CC1C[N]1 + hydrogen atom, [H]   396
C-H   C=CC1[CH]N1 + hydrogen atom, [H]  439
C-C   vinyl radical, [CH]=C + [CH]1CN1  451
C-H   C=[C]C1CN1 + hydrogen atom, [H]   451
C-H   [CH]=CC1CN1 + hydrogen atom, [H]  466

**CNc1cccc2c1CCC(C(C)=O)C2**

bond  radicals formed                                     bond dissociation enthalpy (kJ/mol)
C-N   methyl radical, [CH3] + CC(=O)C1CCc2c([NH])cccc2C1  295
C-C   CNc1cccc2c1CC[CH]C2 + acetyl radical, C[C]=O        345
C-C   CNc1cccc2c1CCC([C]=O)C2 + methyl radical, [CH3]     352
C-H   CNc1cccc2c1[CH]CC(C(C)=O)C2 + hydrogen atom, [H]    356
C-H   CNc1cccc2c1CCC(C(C)=O)[CH]2 + hydrogen atom, [H]    361
N-H   C[N]c1cccc2c1CCC(C(C)=O)C2 + hydrogen atom, [H]     366
C-H   CNc1cccc2c1CC[C](C(C)=O)C2 + hydrogen atom, [H]     371
C-H   [CH2]Nc1cccc2c1CCC(C(C)=O)C2 + hydrogen atom, [H]   382
C-H   [CH2]C(=O)C1CCc2c(cccc2NC)C1 + hydrogen atom, [H]   402
C-H   CNc1cccc2c1C[CH]C(C(C)=O)C2 + hydrogen atom, [H]    415
C-H   CNc1c[c]cc2c1CCC(C(C)=O)C2 + hydrogen atom, [H]     470
C-H   CNc1[c]ccc2c1CCC(C(C)=O)C2 + hydrogen atom, [H]     471
C-H   CNc1cc[c]c2c1CCC(C(C)=O)C2 + hydrogen atom, [H]     474

**N#CCCC(N)O**

bond  radicals formed                      bond dissociation enthalpy (kJ/mol)
C-C   [CH2]C#N + [CH2]C(N)O                356
C-C   [CH2]CC#N + N[CH]O                   372
C-N   N#CCC[CH]O + amino radical, [NH2]    372
C-H   N#C[CH]CC(N)O + hydrogen atom, [H]   392
C-H   N#CCC[C](N)O + hydrogen atom, [H]    395
C-O   N#CCC[CH]N + hydroxyl radical, [OH]  396
N-H   N#CCCC([NH])O + hydrogen atom, [H]   428
C-H   N#CC[CH]C(N)O + hydrogen atom, [H]   429
O-H   N#CCCC(N)[O] + hydrogen atom, [H]    448
C-C   [C]#N + [CH2]CC(N)O                  511

**CN(C)C1CC(=O)N(c2ccccc2)C1**

bond  radicals formed                                      bond dissociation enthalpy (kJ/mol)
C-N   C[N]C + O=C1C[CH]CN1c1ccccc1                         330
C-N   methyl radical, [CH3] + C[N]C1CC(=O)N(c2ccccc2)C1    330
C-H   CN(C)[C]1CC(=O)N(c2ccccc2)C1 + hydrogen atom, [H]    382
C-H   [CH2]N(C)C1CC(=O)N(c2ccccc2)C1 + hydrogen atom, [H]  389
C-H   CN(C)C1[CH]N(c2ccccc2)C(=O)C1 + hydrogen atom, [H]   392
C-H   CN(C)C1[CH]C(=O)N(c2ccccc2)C1 + hydrogen atom, [H]   401
C-N   CN(C)C1C[N]C(=O)C1 + phenyl radical, [c]1ccccc1      455
C-H   CN(C)C1CC(=O)N(c2[c]cccc2)C1 + hydrogen atom, [H]    469
C-H   CN(C)C1CC(=O)N(c2c[c]ccc2)C1 + hydrogen atom, [H]    471
C-H   CN(C)C1CC(=O)N(c2cc[c]cc2)C1 + hydrogen atom, [H]    474

**Nc1cccc(C(=O)NCCl)c1**

bond  radicals formed                               bond dissociation enthalpy (kJ/mol)
C-Cl  [CH2]NC(=O)c1cccc(N)c1 + chlorine atom, [Cl]  325
N-H   [NH]c1cccc(C(=O)NCCl)c1 + hydrogen atom, [H]  385
C-N   [NH]C(=O)c1cccc(N)c1 + [CH2]Cl                390
C-H   Nc1cccc(C(=O)N[CH]Cl)c1 + hydrogen atom, [H]  395
C-N   Nc1cccc([C]=O)c1 + [NH]CCl                    400
C-C   Nc1c[c]ccc1 + O=[C]NCCl                       430
C-N   amino radical, [NH2] + O=C(NCCl)c1c[c]ccc1    440
N-H   Nc1cccc(C(=O)[N]CCl)c1 + hydrogen atom, [H]   455
C-H   Nc1cc[c]c(C(=O)NCCl)c1 + hydrogen atom, [H]   467
C-H   Nc1[c]c(C(=O)NCCl)ccc1 + hydrogen atom, [H]   469
C-H   Nc1c[c]cc(C(=O)NCCl)c1 + hydrogen atom, [H]   472
C-H   Nc1[c]ccc(C(=O)NCCl)c1 + hydrogen atom, [H]   475